Calculated reaction enthalpies from bond strengths (isolated molecules, 298.15 K, bond dissociation enthalpies in kJ/mol, machine-learned potential, ±2 kJ/mol)

CN(C)C(=O)C(=O)Br + O (water) -> CN(C)C(=O)C(=O)O + Br (hydrogen bromide): ΔH -51 kJ/mol
  broken: C-Br in CN(C)C(=O)C(=O)Br 274, O-H in O (water) 496
  formed: C-O in CN(C)C(=O)C(=O)O 456, Br-H in Br (hydrogen bromide) 365

C=CC(O)CC#N + O (water) -> C=CC(O)CO + C#N (hydrogen cyanide): ΔH 72 kJ/mol
  broken: C-C in C=CC(O)CC#N 509, O-H in O (water) 496
  formed: C-O in C=CC(O)CO 405, C-H in C#N (hydrogen cyanide) 528

COC(=O)n1cnnc1 + [H][H] (hydrogen) -> O=Cn1cnnc1 + CO (methanol): ΔH 28 kJ/mol
  broken: C-O in COC(=O)n1cnnc1 433, H-H in [H][H] (hydrogen) 435
  formed: C-H in O=Cn1cnnc1 402, O-H in CO (methanol) 438

CSc1cnc(Br)nc1 + N (ammonia) -> CSN + Brc1ncccn1: ΔH 54 kJ/mol
  broken: S-C in CSc1cnc(Br)nc1 368, N-H in N (ammonia) 449
  formed: S-N in CSN 281, C-H in Brc1ncccn1 482